## Conformers, computed (gas phase, atoms numbered as in the SMILES, hydrogens last, ±0.4 kJ/mol)

### C#C[C@H]1COCC[C@H](Cc2nnno2)[C@@H](C)[C@H]1NN

conformer	shape	energy above the lowest (kJ/mol)
1	C7-C8-C9-C10 69°; C8-C9-C10-N11 17°; C15-C17-N18-N19 -62°; C17-N18-N19-H37 -80°	0.0
2	C7-C8-C9-C10 69°; C8-C9-C10-N11 -102°; C15-C17-N18-N19 91°; C17-N18-N19-H37 -150°	5.3
3	C7-C8-C9-C10 65°; C8-C9-C10-N11 47°; C15-C17-N18-N19 92°; C17-N18-N19-H37 -148°	7.4
4	C7-C8-C9-C10 -74°; C8-C9-C10-N11 -106°; C15-C17-N18-N19 -55°; C17-N18-N19-H37 88°	10.9
5	C7-C8-C9-C10 -67°; C8-C9-C10-N11 -91°; C15-C17-N18-N19 -155°; C17-N18-N19-H37 -92°	16.0

### O=[N+]([O-])[C@H]1C[C@]2(CCO)CCCCO[C@H]2S1

conformer	shape	energy above the lowest (kJ/mol)
1	O1-N2-C4-C5 -166°; C5-C6-C7-C8 -79°; C6-C7-C8-O9 54°; C7-C8-O9-H24 55°; hydrogen bond O9-H···O3 2.10 Å	0.0
2	O1-N2-C4-C5 19°; C5-C6-C7-C8 -67°; C6-C7-C8-O9 -82°; C7-C8-O9-H24 -175°	6.0
3	O1-N2-C4-C5 78°; C5-C6-C7-C8 -58°; C6-C7-C8-O9 72°; C7-C8-O9-H24 67°	9.0
4	O1-N2-C4-C5 -113°; C5-C6-C7-C8 -72°; C6-C7-C8-O9 61°; C7-C8-O9-H24 163°	9.3
5	O1-N2-C4-C5 -117°; C5-C6-C7-C8 -53°; C6-C7-C8-O9 -173°; C7-C8-O9-H24 -66°	12.4